**Bond lengths and angles (computed, isolated molecules, atoms numbered as in the SMILES, hydrogens last)**

OB(O)[C@@H]1CC[C@H](F)C1:

| bond | length (Å) |
| --- | --- |
| O1-B2 | 1.363 |
| B2-O3 | 1.364 |
| B2-C4 | 1.577 |
| C4-C5 | 1.563 |
| C5-C6 | 1.533 |
| C6-C7 | 1.510 |
| C7-F8 | 1.416 |
| C7-C9 | 1.512 |
| C9-C4 | 1.554 |
| O1-H10 | 0.960 |
| O3-H11 | 0.962 |
| C4-H12 | 1.089 |
| C5-H13 | 1.091 |
| C5-H14 | 1.087 |
| C6-H15 | 1.092 |
| C6-H16 | 1.088 |
| C7-H17 | 1.088 |
| C9-H18 | 1.090 |
| C9-H19 | 1.091 |

| angle | value (degrees) |
| --- | --- |
| O1-B2-O3 | 118.1 |
| O1-B2-C4 | 119.3 |
| O3-B2-C4 | 122.5 |
| B2-C4-C5 | 110.8 |
| B2-C4-C9 | 112.8 |
| C5-C4-C9 | 104.8 |
| C4-C5-C6 | 105.7 |
| C5-C6-C7 | 103.3 |
| C6-C7-F8 | 108.1 |
| C6-C7-C9 | 104.2 |
| F8-C7-C9 | 108.1 |
| C7-C9-C4 | 105.1 |

OB(O)[C@@H]1CC[C@@H](Oc2ccccc2)C1:

| bond | length (Å) |
| --- | --- |
| O1-B2 | 1.363 |
| B2-O3 | 1.369 |
| B2-C4 | 1.573 |
| C4-C5 | 1.544 |
| C5-C6 | 1.543 |
| C6-C7 | 1.540 |
| C7-O8 | 1.431 |
| O8-C9 | 1.359 |
| C9:C10 | 1.397 |
| C10:C11 | 1.385 |
| C11:C12 | 1.394 |
| C12:C13 | 1.386 |
| C13:C14 | 1.395 |
| C7-C15 | 1.521 |
| C15-C4 | 1.533 |
| C14:C9 | 1.393 |
| O1-H16 | 0.959 |
| O3-H17 | 0.957 |
| C4-H18 | 1.095 |
| C5-H19 | 1.091 |
| C5-H20 | 1.089 |
| C6-H21 | 1.089 |
| C6-H22 | 1.090 |
| C7-H23 | 1.091 |
| C10-H24 | 1.081 |
| C11-H25 | 1.081 |
| C12-H26 | 1.080 |
| C13-H27 | 1.081 |
| C14-H28 | 1.079 |
| C15-H29 | 1.092 |
| C15-H30 | 1.088 |

| angle | value (degrees) |
| --- | --- |
| O1-B2-O3 | 117.3 |
| O1-B2-C4 | 118.4 |
| O3-B2-C4 | 124.2 |
| B2-C4-C5 | 112.5 |
| B2-C4-C15 | 114.9 |
| C5-C4-C15 | 101.1 |
| C4-C5-C6 | 105.3 |
| C5-C6-C7 | 105.9 |
| C6-C7-O8 | 111.3 |
| C6-C7-C15 | 104.9 |
| O8-C7-C15 | 105.8 |
| C7-O8-C9 | 118.2 |
| O8-C9-C10 | 115.5 |
| O8-C9-C14 | 124.8 |